Computed dissociation curves (isolated molecules, molecules kept rigid in the shapes that they have in contact, zero with the same shapes far apart, from a machine-learned potential, ±0.4 kJ/mol)

**O=C(Cl)CCO and CBr, H···Br**

| distance (Å) | energy (kJ/mol) |
| --- | --- |
| 2.20 | -4.6 |
| 2.40 | -13.6 |
| 2.60 | -15.6 |
| 2.80 | -14.5 |
| 3.00 | -12.4 |
| 3.30 | -9.1 |
| 3.60 | -6.4 |
| 4.10 | -3.5 |
| 4.60 | -2.0 |
| 5.60 | -0.6 |
| 6.60 | -0.3 |
| 8.60 | 0.0 |

**C[C@@](N)(Br)C#N and S, Br···S**

| distance (Å) | energy (kJ/mol) |
| --- | --- |
| 3.61 | -15.9 |
| 3.81 | -20.2 |
| 4.01 | -21.3 |
| 4.21 | -20.5 |
| 4.41 | -18.7 |
| 4.71 | -15.4 |
| 5.01 | -12.2 |
| 5.51 | -7.9 |
| 6.01 | -5.0 |
| 7.01 | -2.3 |
| 8.01 | -1.2 |
| 10.01 | -0.4 |